## Computed enthalpies of isomers (gas phase, 298.15 K)

### C14H24ClN6OP (±0.3 kcal/mol)

isomer,enthalpy above the lowest of these (kcal/mol)
CN(C)[C@](C)(Cl)[P@@](C)c1c[nH]c(C#C[C@H]2NCC[C@@H](NO)N2)n1,0.2
CN(C)[C@](C)(Cl)[P@](C)c1c[nH]c(C#C[C@H]2NCC[C@@H](NO)N2)n1,7.0
CN(C)[C@](C)(Cl)[P@@](C)c1c[nH]c(C#C[C@H]2NCC[C@H](NO)N2)n1,0.0
CN(C)[C@](C)(Cl)[P@](C)c1c[nH]c(C#C[C@@H]2NCC[C@@H](NO)N2)n1,0.4

### C10H12N2O4 (±0.7 kcal/mol)

isomer,enthalpy above the lowest of these (kcal/mol)
O=[N+]([O-])c1ccc(C/C(CCO)=N\O)cc1,43.7
NCC(=O)C[C@H](O)c1ccc([N+](=O)[O-])cc1,11.7
CC(=O)OC[C@H](N)c1ccc([N+](=O)[O-])cc1,0.0
CN(CO)C(=O)Cc1ccc([N+](=O)[O-])cc1,4.8
CC(=O)[C@](N)(O)Cc1ccc([N+](=O)[O-])cc1,2.2
COC(=O)C[C@H](N)c1ccc([N+](=O)[O-])cc1,2.0
CC(=O)O[C@H](CN)c1ccc([N+](=O)[O-])cc1,0.7
N[C@](O)(Cc1ccc([N+](=O)[O-])cc1)[C@H]1CO1,29.4

### C10H13FN2O2S (±0.7 kcal/mol)

isomer,enthalpy above the lowest of these (kcal/mol)
O=S(=O)(N[C@H]1CCC[C@H]1F)c1ccccn1,22.2
CC(C)(C)Sc1cnc(F)c(CC(=O)O)n1,0.0
NS(=O)(=O)[C@]1(F)CCCc2cnccc2C1,11.1